Computed torsional profiles (gas phase, the rest relaxed at each angle, atoms numbered as in the SMILES, hydrogens last, ±0.004 eV):

O=C1OC[C@@H]1[N+](=O)[O-]:

| C4-C5-N6-O7 angle (degrees) | energy (eV) |
| --- | --- |
| 0 | 0.014 |
| 60 | 0.074 |
| 120 | 0.019 |
| 180 | 0.013 |
| 240 | 0.074 |
| 300 | 0.021 |

S=Cc1ccc(Cl)cc1:

| S1-C2-C3-C4 angle (degrees) | energy (eV) |
| --- | --- |
| 0 | 0.000 |
| 60 | 0.218 |
| 120 | 0.214 |
| 180 | 0.000 |
| 240 | 0.214 |
| 300 | 0.218 |